# Reaction enthalpies from bond strengths, calculated (isolated molecules, 298.15 K, bond dissociation enthalpies in kJ/mol, from a machine-learned potential, ±2 kJ/mol)

CC(=O)OCC(C)CC(N)=O + O (water) → NC(=O)O + CC(=O)OCC(C)C; broken C-C in CC(=O)OCC(C)CC(N)=O 375.1, O-H in O (water) 496.4; formed C-O in NC(=O)O 457.1, C-H in CC(=O)OCC(C)C 426.3; ΔH 871.5 - 883.4 = -11.9 kJ/mol